Conformers of FC(F)(F)CC#CCC(F)(F)F, calculated (isolated molecules, atoms numbered as in the SMILES, hydrogens last, ±0.1 kcal/mol)

conformer: shape | relative energy (kcal/mol)
- 1: F1-C2-C5-C6 -180°; C7-C8-C9-F10 -61° | 0.00
- 2: F1-C2-C5-C6 -60°; C7-C8-C9-F10 61° | 0.04